Calculated reaction enthalpies from bond strengths (isolated molecules, 298.15 K, bond dissociation enthalpies in kJ/mol, ±2 kJ/mol)

CC(=O)Nc1ccc(Cl)nn1 + C -> CNC(C)=O + Clc1cccnn1; broken N-C in CC(=O)Nc1ccc(Cl)nn1 471.6, C-H in C 438.0; formed N-C in CNC(C)=O 394.4, C-H in Clc1cccnn1 459.0; ΔH 909.6 - 853.4 = 56.2 kJ/mol